Computed geometry (isolated molecules, Å, at the energy minimum)

25
C10H10N2O3
C -0.2994 1.6508 3.5554
C 0.5449 -0.0043 -0.4064
H -2.0036 2.6427 3.0680
N -1.2436 2.5936 3.7218
H 0.9139 -1.8328 0.6164
H 1.4516 0.1487 2.1618
N 0.0464 -1.3090 -4.4722
H -1.1640 3.2457 4.4784
H -0.7651 -1.3248 0.6256
C 0.6534 0.3728 -2.8667
H 0.4025 -1.0379 2.8859
C -0.2372 -2.1228 -3.4548
C 0.4839 -0.0826 -4.1658
O -1.5778 0.8863 1.6942
O 0.9305 1.1254 -0.1927
H 1.0085 1.3717 -2.6612
H -0.3513 -2.4771 -1.3460
C 0.4677 -0.3087 2.0752
C 0.2603 -0.9654 0.7277
H -0.5915 -3.1104 -3.7199
C 0.3562 -0.4861 -1.8120
C -0.5660 0.7465 2.3440
O 0.6718 1.4794 4.2657
C -0.1004 -1.7643 -2.1177
H 0.7082 0.5626 -5.0048

Structure: NC(=O)C(=O)CCC(=O)c1ccncc1

16
C5H7NO3
N 0.9534 -2.1832 -1.7934
H 0.1579 2.3398 0.2952
O -1.2575 -2.0092 -1.2572
C 0.3804 1.2253 2.0716
O 1.3318 0.2325 -0.7168
O 0.5828 0.0734 2.3684
H -1.4513 -0.2596 0.6739
H 0.7993 2.0431 2.6825
C -0.9233 0.4749 0.0680
C 0.2143 -0.2224 -0.6196
C -0.4464 1.6520 0.8900
H 1.8464 -1.7283 -1.7386
H -1.6278 0.7859 -0.7063
C -0.1207 -1.5788 -1.2567
H -1.2898 2.2324 1.2724
H 0.8504 -3.0776 -2.2335

Structure: NC(=O)C(=O)CCC=O